Tautomeric equilibria (computed, gas phase, 298.15 K, ±2 kJ/mol)

tautomer A: tautomer B, ΔH (A to B) (kJ/mol), ΔG (A to B) (kJ/mol)
- CCc1c[nH]nn1: CCc1cnn[nH]1, 2, 2
- CCc1c[nH]nn1: CCc1cn[nH]n1, -14, -14
- CS(=O)(=O)C1CC([N+](=O)[O-])CCC1=O: CS(=O)(=O)C1CC(=[N+]([O-])O)CCC1=O, 48, 47
- CS(=O)(=O)C1CC([N+](=O)[O-])CCC1=O: CS(=O)(=O)C1=C(O)CCC(=[N+]([O-])O)C1, 56, 56
- CS(=O)(=O)C1CC([N+](=O)[O-])CCC1=O: CS(=O)(=O)C1CC(=[N+]([O-])O)CC=C1O, 68, 71
- CS(=O)(=O)C1CC([N+](=O)[O-])CCC1=O: CS(=O)(=O)C1=C(O)CCC([N+](=O)[O-])C1, 2, 5
- C=CC(CC(=O)O)SC=CC1CCC1: C=CC(C=C(O)O)SC=CC1CCC1, 97, 95
- CSc1cncc(O)c1N: CSC1C=NC=C(O)C1=N, 107, 108
- CSc1cncc(O)c1N: CSC1=CN=CC(=O)C1N, 127, 126
- CSc1cncc(O)c1N: CSC1C=NCC(=O)C1=N, 114, 111
- CSc1cncc(O)c1N: CSC1=CNCC(=O)C1=N, 97, 95
- NCc1c[nH]c2cc(O)ccc12: NCC1=CNC2=CC(=O)C=CC12, 123, 123
- NCc1c[nH]c2cc(O)ccc12: NCC1=CN=C2C=C(O)CC=C12, 115, 115
- NCc1c[nH]c2cc(O)ccc12: NCc1c[nH]c2c1C=CC(=O)C2, 46, 45
- NCc1c[nH]c2cc(O)ccc12: NCC1=CN=C2CC(O)=CC=C12, 124, 123
- COC(N)C(=O)NCN: COC(N)C(O)=NCN, 62, 65
- COC(N)C(=O)NCN: COC(=N)C(O)NCN, 62, 63
- COC(N)C(=O)NCN: COC(N)=C(O)NCN, 113, 113